# Proton affinities of SC1CCN(Cc2ccccc2)C1 (computed, gas phase, 298.15 K, from a machine-learned potential, ±2 kJ/mol)

| ion formed | atom | proton affinity (kJ/mol) |
| --- | --- | --- |
| SC1CC[NH+](Cc2ccccc2)C1 | N | 978.2 |